Relaxed molecules: calculated positions (Å); atoms in the order of the SMILES, hydrogens last

Positions:
C1 -2.441 -3.403 1.098
S2 -2.031 -2.613 -0.455
N3 -1.031 -1.397 0.158
C4 -0.514 -0.581 -0.688
C5 0.351 0.489 -0.233
C6 0.908 1.367 -1.078
C7 1.808 2.505 -0.691
N8 2.103 2.681 0.719
H9 -3.110 -4.225 0.855
H10 -1.545 -3.789 1.576
H11 -2.949 -2.703 1.755
H12 -0.698 -0.654 -1.764
H13 0.522 0.546 0.834
H14 0.704 1.266 -2.141
H15 2.754 2.397 -1.226
H16 1.369 3.434 -1.065
H17 1.251 2.823 1.246
H18 2.547 1.855 1.096

Bonds of each atom but hydrogen, with their lengths:
C1: S2 1.790, H9 1.087, H10 1.086, H11 1.086
S2: C1 1.790, N3 1.690
N3: S2 1.690, C4 1.284
C4: N3 1.284, C5 1.449, H12 1.094
C5: C4 1.449, C6 1.340, H13 1.082
C6: C5 1.340, C7 1.502, H14 1.087
C7: C6 1.502, N8 1.451, H15 1.092, H16 1.093
N8: C7 1.451, H17 1.012, H18 1.011

Double bonds: N3=C4, C5=C6

N3=C4 E: S2 and C5 on opposite sides
C5=C6 E: C4 and C7 on opposite sides

SMILES: CS/N=C/C=C/CN

---

Positions:
C1 1.248 0.711 3.272
O2 0.279 0.602 2.255
C3 0.296 1.693 1.344
N4 1.483 1.810 0.544
C5 -0.932 1.517 0.455
C6 -0.827 0.323 -0.452
C7 -0.382 0.471 -1.767
C8 -0.251 -0.628 -2.607
C9 -0.574 -1.880 -2.108
N10 -0.436 -3.048 -2.985
O11 -0.057 -2.857 -4.131
O12 -0.708 -4.144 -2.516
C13 -1.021 -2.065 -0.808
C14 -1.144 -0.955 0.014
H15 2.264 0.620 2.880
H16 1.157 1.665 3.802
H17 1.072 -0.101 3.971
H18 0.197 2.622 1.915
H19 1.681 0.945 0.058
H20 2.290 2.063 1.095
H21 -1.045 2.424 -0.138
H22 -1.801 1.418 1.103
H23 -0.132 1.456 -2.136
H24 0.092 -0.530 -3.625
H25 -1.264 -3.057 -0.463
H26 -1.480 -1.076 1.033

Bonds of each atom but hydrogen, with their lengths:
C1: O2 1.409, H15 1.093, H16 1.095, H17 1.086
O2: C1 1.409, C3 1.421
C3: O2 1.421, N4 1.436, C5 1.526, H18 1.095
N4: C3 1.436, H19 1.012, H20 1.009
C5: C3 1.526, C6 1.503, H21 1.090, H22 1.089
C6: C5 1.503, C7 1.396, C14 1.397
C7: C6 1.396, C8 1.389, H23 1.081
C8: C7 1.389, C9 1.386, H24 1.079
C9: C8 1.386, N10 1.467, C13 1.387
N10: C9 1.467, O11 1.222, O12 1.223
O11: N10 1.222
O12: N10 1.223
C13: C9 1.387, C14 1.387, H25 1.078
C14: C6 1.397, C13 1.387, H26 1.080

Double bond: N10=O11
Aromatic bonds: C6:C7, C6:C14, C7:C8, C8:C9, C9:C13, C13:C14

C3 [C@@H]: H18, N4, C5 clockwise seen from O2

SMILES: CO[C@@H](N)Cc1ccc([N+](=O)[O-])cc1